**Enthalpies of homolysis, computed (isolated molecules, 298.15 K, machine-learned potential, ±0.02 eV)**

CC(=O)OC1CC([N+](=O)[O-])OC1=O

bond: radicals formed | enthalpy of homolysis (eV)
C-N: CC(=O)OC1C[CH]OC1=O + O=[N+][O-] | 2.536
C-O: CC([O])=O + O=C1[CH]CC([N+](=O)[O-])O1 | 3.517
C-H: CC(=O)O[C]1CC([N+](=O)[O-])OC1=O + hydrogen atom, [H] | 4.039
C-H: CC(=O)OC1C[C]([N+](=O)[O-])OC1=O + hydrogen atom, [H] | 4.178
C-C: methyl radical, [CH3] + O=[C]OC1CC([N+](=O)[O-])OC1=O | 4.225
C-H: [CH2]C(=O)OC1CC([N+](=O)[O-])OC1=O + hydrogen atom, [H] | 4.282
C-H: CC(=O)OC1[CH]C([N+](=O)[O-])OC1=O + hydrogen atom, [H] | 4.364
C-O: acetyl radical, C[C]=O + [O]C1CC([N+](=O)[O-])OC1=O | 4.388

CC(=O)OC1CC(c2ccccc2)C(=O)O1

C-H: CC(=O)OC1C[C](c2ccccc2)C(=O)O1 + hydrogen atom, [H] | 3.551
C-O: CC([O])=O + O=C1O[CH]CC1c1ccccc1 | 3.972
C-C: methyl radical, [CH3] + O=[C]OC1CC(c2ccccc2)C(=O)O1 | 4.126
C-C: CC(=O)OC1C[CH]C(=O)O1 + phenyl radical, [c]1ccccc1 | 4.224
C-O: acetyl radical, C[C]=O + [O]C1CC(c2ccccc2)C(=O)O1 | 4.254
C-H: [CH2]C(=O)OC1CC(c2ccccc2)C(=O)O1 + hydrogen atom, [H] | 4.287
C-H: CC(=O)O[C]1CC(c2ccccc2)C(=O)O1 + hydrogen atom, [H] | 4.365
C-H: CC(=O)OC1[CH]C(c2ccccc2)C(=O)O1 + hydrogen atom, [H] | 4.368
C-H: CC(=O)OC1CC(c2[c]cccc2)C(=O)O1 + hydrogen atom, [H] | 4.867
C-H: CC(=O)OC1CC(c2c[c]ccc2)C(=O)O1 + hydrogen atom, [H] | 4.895
C-H: CC(=O)OC1CC(c2cc[c]cc2)C(=O)O1 + hydrogen atom, [H] | 4.903

CC(C)(C)C1CC(Br)OC1=O

C-Br: CC(C)(C)C1C[CH]OC1=O + bromine atom, [Br] | 2.996
C-C: tert-butyl radical, C[C](C)C + O=C1[CH]CC(Br)O1 | 3.581
C-C: methyl radical, [CH3] + C[C](C)C1CC(Br)OC1=O | 3.773
C-H: CC(C)(C)[C]1CC(Br)OC1=O + hydrogen atom, [H] | 3.986
C-H: CC(C)(C)C1[CH]C(Br)OC1=O + hydrogen atom, [H] | 4.215
C-H: CC(C)(C)C1C[C](Br)OC1=O + hydrogen atom, [H] | 4.261
C-H: [CH2]C(C)(C)C1CC(Br)OC1=O + hydrogen atom, [H] | 4.418

CC(C)(C)C1CC(C#N)C(=O)O1

C-C: methyl radical, [CH3] + C[C](C)C1CC(C#N)C(=O)O1 | 3.812
C-C: tert-butyl radical, C[C](C)C + N#CC1C[CH]OC1=O | 3.813
C-H: CC(C)(C)C1C[C](C#N)C(=O)O1 + hydrogen atom, [H] | 3.816
C-H: CC(C)(C)[C]1CC(C#N)C(=O)O1 + hydrogen atom, [H] | 4.184
C-H: CC(C)(C)C1[CH]C(C#N)C(=O)O1 + hydrogen atom, [H] | 4.321
C-H: [CH2]C(C)(C)C1CC(C#N)C(=O)O1 + hydrogen atom, [H] | 4.447
C-C: CC(C)(C)C1C[CH]C(=O)O1 + [C]#N | 4.790

CC(C)(C)C1CC(C#N)OC1=O

C-C: tert-butyl radical, C[C](C)C + N#CC1C[CH]C(=O)O1 | 3.589
C-C: methyl radical, [CH3] + C[C](C)C1CC(C#N)OC1=O | 3.771
C-H: CC(C)(C)C1C[C](C#N)OC1=O + hydrogen atom, [H] | 3.842
C-H: CC(C)(C)[C]1CC(C#N)OC1=O + hydrogen atom, [H] | 3.995
C-H: CC(C)(C)C1[CH]C(C#N)OC1=O + hydrogen atom, [H] | 4.319
C-H: [CH2]C(C)(C)C1CC(C#N)OC1=O + hydrogen atom, [H] | 4.417
C-C: CC(C)(C)C1C[CH]OC1=O + [C]#N | 4.903

CC(C)(C)C1CC(C(=O)O)OC1=O

C-C: tert-butyl radical, C[C](C)C + O=C1[CH]CC(C(=O)O)O1 | 3.554
C-C: methyl radical, [CH3] + C[C](C)C1CC(C(=O)O)OC1=O | 3.765
C-C: CC(C)(C)C1C[CH]OC1=O + O=[C]O | 3.798
C-H: CC(C)(C)C1C[C](C(=O)O)OC1=O + hydrogen atom, [H] | 3.821
C-H: CC(C)(C)[C]1CC(C(=O)O)OC1=O + hydrogen atom, [H] | 3.964
C-H: CC(C)(C)C1[CH]C(C(=O)O)OC1=O + hydrogen atom, [H] | 4.299
C-H: [CH2]C(C)(C)C1CC(C(=O)O)OC1=O + hydrogen atom, [H] | 4.461
C-O: CC(C)(C)C1CC([C]=O)OC1=O + hydroxyl radical, [OH] | 4.740
O-H: CC(C)(C)C1CC(C([O])=O)OC1=O + hydrogen atom, [H] | 4.807